Proton affinities of OCCNc1cccc(Br)c1, computed (isolated molecules, 298.15 K, ±2 kJ/mol)

ion formed: atom; proton affinity (kJ/mol)
OCC[NH2+]c1cccc(Br)c1: N; 921